A distorted molecule: computed positions (Å) and forces (kJ/mol/Å, ±0.9); atoms in the order of the SMILES, hydrogens last

# COC(=O)/C=C(/O)CC(F)(F)F

Energy above the relaxed shape: 300.2 kJ/mol

atom x y z Fx Fy Fz
C1 -0.272 3.627 -0.348 -279.7 615.3 224.2
O2 -0.288 2.513 -1.062 -33.9 -347.5 39.9
C3 -0.421 1.412 -0.199 172.2 -327.0 -1047.6
O4 -0.363 1.302 0.921 -32.3 85.5 615.0
C5 -0.287 0.077 -1.297 -101.1 458.9 359.7
C6 -0.262 -1.116 -0.781 80.5 -312.5 38.0
O7 -0.306 -2.127 -1.783 58.3 -137.5 287.8
C8 -0.125 -1.583 0.762 -534.3 143.4 -325.3
C9 0.976 -2.364 1.121 527.1 -101.8 -278.8
F10 1.147 -3.577 0.422 -83.6 143.0 66.0
F11 1.038 -2.626 2.351 -12.0 -84.2 276.7
F12 2.166 -1.670 0.802 -130.9 -72.3 32.3
H13 -0.316 4.575 -1.057 43.3 -199.8 123.8
H14 -1.389 3.756 0.258 310.4 -29.3 -113.1
H15 0.589 3.736 0.375 -98.7 -21.5 -68.3
H16 -0.383 0.315 -2.320 -3.0 -1.5 -79.5
H17 -0.071 -2.988 -1.309 -40.0 153.7 -118.3
H18 -1.071 -2.144 0.964 71.1 -25.5 -34.5
H19 -0.327 -0.772 1.438 86.5 60.5 2.0

Bond to hydrogen, length, relaxed length, force on H away from its neighbour:
C1–H13 1.185 1.083 -235.6
C1–H14 1.277 1.087 -328.1
C1–H15 1.130 1.087 -121.0
C5–H16 1.055 1.079 77.0
O7–H17 1.011 0.961 -195.7
C8–H18 1.118 1.091 -53.6
C8–H19 1.075 1.087 30.6